## Bond strengths, calculated (isolated molecules, 298.15 K, machine-learned potential, ±0.5 kcal/mol)

### Cc1cscc1S

bond: radicals formed | bond dissociation enthalpy (kcal/mol)
- C-H: Cc1cs[c]c1S + hydrogen atom ([H]) | 118.1
- C-H: Cc1[c]scc1S + hydrogen atom ([H]) | 117.8
- C-C: methyl radical ([CH3]) + Sc1[c]csc1 | 107.3
- C-S: Cc1[c]csc1 + sulfanyl radical ([SH]) | 90.1
- C-H: [CH2]c1cscc1S + hydrogen atom ([H]) | 89.7
- S-H: Cc1cscc1[S] + hydrogen atom ([H]) | 77.2

### CC=C(C1CC1)P(C)C

- C-H: CC=C(C1[CH]C1)P(C)C + hydrogen atom ([H]) | 108.2
- C-H: C[C]=C(C1CC1)P(C)C + hydrogen atom ([H]) | 105.0
- C-C: CC=[C]P(C)C + [CH]1CC1 | 99.3
- C-C: methyl radical ([CH3]) + [CH]=C(C1CC1)P(C)C | 98.0
- C-H: [CH2]P(C)C(=CC)C1CC1 + hydrogen atom ([H]) | 97.0
- C-H: CC=C([C]1CC1)P(C)C + hydrogen atom ([H]) | 95.0
- C-H: [CH2]C=C(C1CC1)P(C)C + hydrogen atom ([H]) | 84.2
- C-P: CC=[C]C1CC1 + C[P]C | 79.2
- C-P: CC=C([P]C)C1CC1 + methyl radical ([CH3]) | 69.9

### c1snc2c1CCCC2

- C-H: [c]1snc2c1CCCC2 + hydrogen atom ([H]) | 116.5
- C-H: [CH]1CCc2nscc2C1 + hydrogen atom ([H]) | 99.1
- C-H: [CH]1CCc2csnc2C1 + hydrogen atom ([H]) | 99.0
- C-H: [CH]1CCCc2csnc21 + hydrogen atom ([H]) | 87.8
- C-H: [CH]1CCCc2nscc21 + hydrogen atom ([H]) | 87.4

### CSC(O)C(=O)OCC(C)=O

- O-H: CSC([O])C(=O)OCC(C)=O + hydrogen atom ([H]) | 104.3
- C-O: CSC(O)[C]=O + CC(=O)C[O] | 100.3
- C-H: [CH2]SC(O)C(=O)OCC(C)=O + hydrogen atom ([H]) | 95.9
- C-H: [CH2]C(=O)COC(=O)C(O)SC + hydrogen atom ([H]) | 95.5
- C-H: CSC(O)C(=O)O[CH]C(C)=O + hydrogen atom ([H]) | 92.2
- C-C: CS[CH]O + CC(=O)CO[C]=O | 87.2
- C-C: CSC(O)C(=O)OC[C]=O + methyl radical ([CH3]) | 85.4
- C-H: CS[C](O)C(=O)OCC(C)=O + hydrogen atom ([H]) | 83.3
- C-O: CS[CH]C(=O)OCC(C)=O + hydroxyl radical ([OH]) | 82.7
- C-C: [CH2]OC(=O)C(O)SC + acetyl radical (C[C]=O) | 82.0
- C-O: CSC(O)C([O])=O + [CH2]C(C)=O | 78.9
- C-S: methyl radical ([CH3]) + CC(=O)COC(=O)C(O)[S] | 75.9
- C-S: C[S] + CC(=O)COC(=O)[CH]O | 58.2

### NC(=O)N1CCC(F)C1

- C-F: NC(=O)N1C[CH]CC1 + fluorine atom ([F]) | 113.8
- N-H: [NH]C(=O)N1CCC(F)C1 + hydrogen atom ([H]) | 107.6
- C-H: NC(=O)N1CC[C](F)C1 + hydrogen atom ([H]) | 100.8
- C-H: NC(=O)N1C[CH]C(F)C1 + hydrogen atom ([H]) | 100.2
- C-N: amino radical ([NH2]) + O=[C]N1CCC(F)C1 | 96.8
- C-H: NC(=O)N1[CH]CC(F)C1 + hydrogen atom ([H]) | 91.6
- C-H: NC(=O)N1[CH]C(F)CC1 + hydrogen atom ([H]) | 90.5
- C-N: N[C]=O + FC1CC[N]C1 | 88.7

### CS(=O)(=O)c1ccc(C(CN)CO)nc1F

- C-F: CS(=O)(=O)c1[c]nc(C(CN)CO)cc1 + fluorine atom ([F]) | 125.2
- C-H: CS(=O)(=O)c1[c]cc(C(CN)CO)nc1F + hydrogen atom ([H]) | 115.5
- C-H: CS(=O)(=O)c1c[c]c(C(CN)CO)nc1F + hydrogen atom ([H]) | 114.8
- O-H: CS(=O)(=O)c1ccc(C(CN)C[O])nc1F + hydrogen atom ([H]) | 107.9
- C-H: [CH2]S(=O)(=O)c1ccc(C(CN)CO)nc1F + hydrogen atom ([H]) | 104.6
- C-C: CS(=O)(=O)c1cc[c]nc1F + NC[CH]CO | 104.0
- N-H: CS(=O)(=O)c1ccc(C(C[NH])CO)nc1F + hydrogen atom ([H]) | 102.0
- C-O: [CH2]C(CN)c1ccc(S(C)(=O)=O)c(F)n1 + hydroxyl radical ([OH]) | 97.6
- C-H: CS(=O)(=O)c1ccc(C([CH]N)CO)nc1F + hydrogen atom ([H]) | 93.9
- C-H: CS(=O)(=O)c1ccc(C([CH]O)CN)nc1F + hydrogen atom ([H]) | 93.0
- C-H: CS(=O)(=O)c1ccc([C](CN)CO)nc1F + hydrogen atom ([H]) | 89.2
- C-N: [CH2]C(CO)c1ccc(S(C)(=O)=O)c(F)n1 + amino radical ([NH2]) | 88.4
- C-S: C[S](=O)=O + NCC(CO)c1cc[c]c(F)n1 | 82.5
- C-C: CS(=O)(=O)c1ccc([CH]CN)nc1F + [CH2]O | 77.7
- C-S: methyl radical ([CH3]) + NCC(CO)c1ccc([S](=O)=O)c(F)n1 | 73.9
- C-C: CS(=O)(=O)c1ccc([CH]CO)nc1F + [CH2]N | 73.2

### CC(=O)c1cnccc1CO

- C-H: CC(=O)c1cnc[c]c1CO + hydrogen atom ([H]) | 113.5
- C-H: CC(=O)c1cn[c]cc1CO + hydrogen atom ([H]) | 107.7
- O-H: CC(=O)c1cnccc1C[O] + hydrogen atom ([H]) | 106.2
- C-H: CC(=O)c1[c]nccc1CO + hydrogen atom ([H]) | 105.7
- C-C: CC(=O)c1[c]ccnc1 + [CH2]O | 99.4
- C-C: acetyl radical (C[C]=O) + OCc1[c]cncc1 | 98.7
- C-H: [CH2]C(=O)c1cnccc1CO + hydrogen atom ([H]) | 96.0
- C-C: methyl radical ([CH3]) + O=[C]c1cnccc1CO | 85.7
- C-O: [CH2]c1ccncc1C(C)=O + hydroxyl radical ([OH]) | 84.5
- C-H: CC(=O)c1cnccc1[CH]O + hydrogen atom ([H]) | 76.9

### COCC(=N)[SiH3]

- C-H: [CH2]OCC(=N)[SiH3] + hydrogen atom ([H]) | 96.8
- Si-H: COCC(=N)[SiH2] + hydrogen atom ([H]) | 90.2
- N-H: COCC(=[N])[SiH3] + hydrogen atom ([H]) | 85.3
- C-O: methyl radical ([CH3]) + N=C([SiH3])C[O] | 83.9
- C-H: CO[CH]C(=N)[SiH3] + hydrogen atom ([H]) | 82.3
- C-Si: COC[C]=N + [SiH3] | 80.5
- C-C: [CH2]OC + N=[C][SiH3] | 78.1
- C-O: methoxy radical (C[O]) + [CH2]C(=N)[SiH3] | 75.8